Relaxed molecules, calculated positions (Å). Atoms in the order of the SMILES, hydrogens last

26
C7H14O4S
C -1.382 -3.129 -2.193
C -1.740 -1.847 -2.107
C -1.487 -0.983 -0.913
C -0.360 0.001 -1.209
O 0.870 -0.669 -1.433
C -0.098 0.991 -0.082
O -1.257 1.775 0.059
C 0.266 0.280 1.219
S 0.923 1.392 2.431
C 2.576 1.705 1.892
O 0.990 0.713 3.689
O 0.190 2.630 2.327
H -0.923 -3.638 -1.355
H -1.557 -3.705 -3.091
H -2.203 -1.368 -2.964
H -1.208 -1.607 -0.062
H -2.378 -0.412 -0.649
H -0.634 0.598 -2.086
H 0.691 -1.409 -2.021
H 0.751 1.605 -0.405
H -1.089 2.396 0.780
H 0.998 -0.509 1.058
H -0.624 -0.136 1.695
H 3.139 0.777 1.925
H 2.564 2.128 0.892
H 2.981 2.422 2.601

Bonds of each atom but hydrogen, with their lengths:
C1: C2 1.334, H13 1.083, H14 1.081
C2: C1 1.334, C3 1.495, H15 1.085
C3: C2 1.495, C4 1.525, H16 1.092, H17 1.091
C4: C3 1.525, O5 1.418, C6 1.523, H18 1.096
O5: C4 1.418, H19 0.962
C6: C4 1.523, O7 1.406, C8 1.527, H20 1.096
O7: C6 1.406, H21 0.966
C8: C6 1.527, S9 1.771, H22 1.088, H23 1.092
S9: C8 1.771, C10 1.767, O11 1.431, O12 1.442
C10: S9 1.767, H24 1.086, H25 1.086, H26 1.087
O11: S9 1.431
O12: S9 1.442

Double bonds: C1=C2, S9=O11, S9=O12

C4 [C@H]: H18, O5, C6 anticlockwise seen from C3
C6 [C@@H]: H20, O7, C8 clockwise seen from C4

SMILES: C=CC[C@H](O)[C@@H](O)CS(C)(=O)=O

24
C10H11ClN2
C 0.591 0.531 -3.154
C 1.002 0.253 -1.919
C 0.224 0.612 -0.685
N 1.014 1.536 0.112
C 0.388 2.263 1.119
C -0.821 2.009 1.629
Cl -1.436 2.956 2.940
C -0.105 -0.651 0.087
C -1.225 -1.402 -0.252
C -1.483 -2.579 0.438
N -0.711 -3.046 1.422
C 0.361 -2.317 1.740
C 0.706 -1.126 1.111
H -0.346 1.041 -3.332
H 1.178 0.250 -4.016
H 1.941 -0.264 -1.751
H -0.723 1.077 -0.989
H 1.632 2.101 -0.448
H 0.978 3.072 1.523
H -1.474 1.213 1.315
H -1.890 -1.078 -1.042
H -2.352 -3.175 0.192
H 0.976 -2.704 2.542
H 1.577 -0.569 1.422

Bonds of each atom but hydrogen, with their lengths:
C1: C2 1.331, H14 1.082, H15 1.080
C2: C1 1.331, C3 1.502, H16 1.085
C3: C2 1.502, N4 1.454, C8 1.516, H17 1.098
N4: C3 1.454, C5 1.391, H18 1.007
C5: N4 1.391, C6 1.337, H19 1.080
C6: C5 1.337, Cl7 1.730, H20 1.076
Cl7: C6 1.730
C8: C3 1.516, C9 1.390, C13 1.390
C9: C8 1.390, C10 1.389, H21 1.082
C10: C9 1.389, N11 1.335, H22 1.082
N11: C10 1.335, C12 1.335
C12: N11 1.335, C13 1.390, H23 1.082
C13: C8 1.390, C12 1.390, H24 1.080

Double bonds: C1=C2, C5=C6
Aromatic bonds: C8:C9, C8:C13, C9:C10, C10:N11, N11:C12, C12:C13

C3 [C@H]: H17, N4, C8 anticlockwise seen from C2
C5=C6 E: N4 and Cl7 on opposite sides

SMILES: C=C[C@H](N/C=C/Cl)c1ccncc1

26
C13H12O
C 0.831 3.256 -2.480
C -0.225 2.353 -2.566
C -0.261 1.243 -1.730
C 0.755 1.020 -0.799
C 0.715 -0.195 0.062
C 1.060 -0.125 1.520
C -0.370 -0.337 1.109
C -0.995 -1.644 1.324
C -0.697 -2.713 2.108
C -1.685 -3.712 1.826
C -2.508 -3.172 0.898
O -2.105 -1.913 0.574
C 1.806 1.932 -0.719
C 1.846 3.044 -1.555
H 0.861 4.120 -3.129
H -1.017 2.513 -3.282
H -1.083 0.542 -1.790
H 0.977 -1.121 -0.434
H 1.588 -0.960 1.955
H 1.310 0.842 1.930
H -1.029 0.516 1.204
H 0.117 -2.776 2.807
H -1.771 -4.692 2.259
H -3.385 -3.529 0.391
H 2.598 1.765 -0.001
H 2.667 3.742 -1.483

Bonds of each atom but hydrogen, with their lengths:
C1: C2 1.392, C14 1.390, H15 1.081
C2: C1 1.392, C3 1.390, H16 1.080
C3: C2 1.390, C4 1.396, H17 1.082
C4: C3 1.396, C5 1.490, C13 1.394
C5: C4 1.490, C6 1.500, C7 1.514, H18 1.083
C6: C5 1.500, C7 1.503, H19 1.079, H20 1.080
C7: C5 1.514, C6 1.503, C8 1.465, H21 1.082
C8: C7 1.465, C9 1.359, O12 1.366
C9: C8 1.359, C10 1.433, H22 1.075
C10: C9 1.433, C11 1.353, H23 1.075
C11: C10 1.353, O12 1.361, H24 1.074
O12: C8 1.366, C11 1.361
C13: C4 1.394, C14 1.392, H25 1.082
C14: C1 1.390, C13 1.392, H26 1.080

Aromatic bonds: C1:C2, C1:C14, C2:C3, C3:C4, C4:C13, C8:C9, C8:O12, C9:C10, C10:C11, C11:O12, C13:C14

SMILES: c1ccc([C@H]2C[C@@H]2c2ccco2)cc1